**Vibrations of CP(C)[C@@]12CCCCC[C@H]1COC2, C11H21OP, calculated (isolated molecules, harmonic)**

Frequencies (harmonic, cm-1): 62, 106, 122, 143, 154, 179, 208, 225, 248, 252, 272, 283, 298, 356, 361, 390, 404, 472, 513, 540, 646, 690, 704, 724, 762, 801, 828, 835, 864, 878, 911, 919, 937, 956, 966, 979, 1016, 1040, 1076, 1081, 1088, 1106, 1111, 1138, 1165, 1193, 1214, 1226, 1249, 1257, 1269, 1300, 1317, 1322, 1329, 1334, 1361, 1370, 1378, 1385, 1393, 1398, 1403, 1415, 1462, 1467, 1475, 1477, 1484, 1490, 1494, 1502, 1507, 1526, 1539, 2973, 3002, 3007, 3017, 3020, 3021, 3025, 3027, 3037, 3039, 3054, 3058, 3066, 3067, 3069, 3078, 3086, 3111, 3120, 3127, 3135
Zero-point energy: 192.3 kcal/mol
Entropy at 298.15 K (vibrations below 60 cm^-1 counted as 60): 476.9 J/(mol K)
Rotational constants (GHz): 0.904, 0.689, 0.561